Computed geometry and vibrations (gas phase, Å, at the energy minimum)

O=C(/C=C/CCc1ccccc1)CO, C12H14O2

28
C12H14O2
O -0.8082 3.2406 0.9765
C -0.1756 2.7627 0.0523
C 0.7421 1.6164 0.1928
C 0.9031 0.9963 1.3651
C 1.7405 -0.2179 1.5767
C 0.8649 -1.4654 1.8071
C 0.0760 -1.8308 0.5804
C 0.6794 -2.5494 -0.4525
C -0.0199 -2.8511 -1.6152
C -1.3387 -2.4333 -1.7627
C -1.9501 -1.7160 -0.7407
C -1.2457 -1.4176 0.4213
C -0.3318 3.3473 -1.3320
O -1.2426 4.4048 -1.3392
H 1.2578 1.2728 -0.6966
H 0.3417 1.3751 2.2140
H 2.3809 -0.0732 2.4490
H 2.3841 -0.3872 0.7123
H 0.1893 -1.2826 2.6445
H 1.5130 -2.2956 2.0904
H 1.7048 -2.8805 -0.3413
H 0.4615 -3.4153 -2.4016
H -1.8866 -2.6699 -2.6637
H -2.9751 -1.3892 -0.8462
H -1.7272 -0.8562 1.2119
H -0.6563 2.5455 -2.0044
H 0.6548 3.6771 -1.6765
H -1.5361 4.4926 -0.4218

Frequencies (harmonic, cm-1): 16, 25, 36, 76, 93, 114, 157, 185, 264, 317, 338, 364, 404, 411, 436, 453, 499, 550, 579, 629, 711, 726, 764, 777, 820, 859, 881, 912, 925, 963, 987, 1005, 1005, 1016, 1020, 1027, 1050, 1062, 1098, 1117, 1159, 1173, 1199, 1206, 1220, 1236, 1256, 1303, 1316, 1330, 1343, 1363, 1371, 1375, 1462, 1488, 1490, 1493, 1496, 1534, 1633, 1654, 1692, 1750, 3002, 3033, 3039, 3044, 3088, 3097, 3149, 3163, 3164, 3171, 3186, 3195, 3208, 3710
Zero-point energy: 146.5 kcal/mol
Entropy at 298.15 K (vibrations below 60 cm^-1 counted as 60): 489.7 J/(mol K)
Rotational constants (GHz): 1.001, 0.389, 0.318

C#CCC(=O)N(C)CBr, C6H8BrNO

17
C6H8BrNO
C 2.5704 1.6490 -0.8148
C 1.7560 0.8291 -1.1552
C 0.7650 -0.1679 -1.5506
C 0.2687 -1.0193 -0.3853
O 0.5105 -2.2058 -0.3371
N -0.4535 -0.3800 0.5997
C -1.0795 -1.1955 1.6288
C -0.9410 0.9296 0.4440
Br -2.6663 1.0076 -0.5576
H 3.2982 2.3650 -0.5245
H 1.2030 -0.8686 -2.2568
H -0.0827 0.3185 -2.0377
H -1.0495 -0.6590 2.5745
H -0.5317 -2.1261 1.7124
H -2.1169 -1.4092 1.3678
H -0.2697 1.5669 -0.1132
H -1.1812 1.3658 1.4058

Frequencies (harmonic, cm-1): 52, 62, 82, 92, 119, 166, 294, 327, 345, 389, 428, 472, 573, 601, 652, 660, 717, 782, 910, 950, 977, 1018, 1128, 1155, 1188, 1260, 1272, 1319, 1339, 1431, 1455, 1476, 1502, 1517, 1526, 1755, 2179, 3043, 3053, 3118, 3129, 3135, 3186, 3219, 3464
Zero-point energy: 82.2 kcal/mol
Entropy at 298.15 K (vibrations below 60 cm^-1 counted as 60): 433.7 J/(mol K)
Rotational constants (GHz): 1.495, 0.724, 0.580

C1C[C@@H]2CCOC[C@@]23CCSCC[C@H]3C1, C13H22OS

37
C13H22OS
C 2.3295 0.7997 0.9423
C 1.2542 0.3148 1.9021
C -0.1535 0.3721 1.2994
C -1.1649 -0.2404 2.2785
C -1.0878 -1.7597 2.2865
O -1.2308 -2.2964 0.9822
C -0.1971 -1.8345 0.1304
C -0.2614 -0.3162 -0.0875
C -1.6398 0.0181 -0.6858
C -1.9496 -0.4843 -2.0934
S -1.0040 0.2662 -3.4628
C -0.3838 1.7483 -2.6495
C 0.7410 1.5218 -1.6191
C 0.8900 0.1119 -1.0282
C 2.2614 -0.0013 -0.3501
H 3.3146 0.6956 1.3995
H 2.1913 1.8635 0.7350
H 1.2586 0.9103 2.8180
H 1.4925 -0.7089 2.2011
H -0.4058 1.4298 1.1636
H -0.9702 0.1335 3.2869
H -2.1806 0.0581 2.0195
H -0.1368 -2.0990 2.7142
H -1.8931 -2.1860 2.8810
H -0.3218 -2.3603 -0.8155
H 0.7715 -2.1277 0.5484
H -1.7977 1.0968 -0.6350
H -2.4014 -0.4274 -0.0464
H -3.0063 -0.3086 -2.2910
H -1.7843 -1.5586 -2.1638
H -1.2268 2.2805 -2.2141
H -0.0182 2.3703 -3.4658
H 1.6915 1.7522 -2.1048
H 0.6218 2.2582 -0.8214
H 0.8844 -0.5780 -1.8765
H 3.0289 0.3326 -1.0512
H 2.4842 -1.0470 -0.1267

Frequencies (harmonic, cm-1): 15, 124, 135, 188, 189, 203, 214, 256, 280, 334, 349, 373, 380, 409, 432, 448, 485, 514, 528, 551, 589, 632, 665, 723, 729, 781, 828, 844, 853, 869, 896, 900, 932, 947, 961, 968, 995, 1028, 1032, 1039, 1054, 1071, 1074, 1106, 1118, 1122, 1148, 1163, 1171, 1190, 1209, 1222, 1238, 1247, 1259, 1282, 1286, 1302, 1307, 1318, 1326, 1336, 1343, 1361, 1368, 1377, 1382, 1391, 1395, 1400, 1404, 1412, 1420, 1472, 1486, 1487, 1492, 1494, 1501, 1507, 1508, 1512, 1521, 2992, 3002, 3012, 3026, 3029, 3030, 3034, 3038, 3040, 3051, 3056, 3065, 3068, 3068, 3074, 3084, 3086, 3094, 3100, 3106, 3107, 3112
Zero-point energy: 211.1 kcal/mol
Entropy at 298.15 K (vibrations below 60 cm^-1 counted as 60): 464.5 J/(mol K)
Rotational constants (GHz): 0.830, 0.480, 0.364

C1C[C@@H]2CCOC[C@]23CCSCC[C@@H]3C1, C13H22OS

37
C13H22OS
C 1.5052 2.1018 0.9093
C 2.1588 0.7247 0.8053
C 1.1431 -0.3879 1.0390
C 1.7614 -1.7821 1.0340
C 0.6854 -2.8315 1.2585
O -0.3837 -2.6998 0.3365
C -1.0073 -1.4342 0.4497
C -0.0694 -0.2882 0.0702
C 0.4384 -0.4596 -1.3751
C -0.5730 -0.5222 -2.5096
S -1.4783 1.0036 -2.8410
C -2.6549 0.8965 -1.4819
C -2.1775 1.3393 -0.0985
C -0.7341 1.0747 0.3816
C 0.2329 2.2222 0.0695
H 2.2177 2.8800 0.6317
H 1.2406 2.2773 1.9568
H 2.6316 0.5985 -0.1711
H 2.9586 0.6391 1.5450
H 0.7258 -0.2378 2.0446
H 2.5050 -1.8548 1.8319
H 2.2820 -1.9768 0.0952
H 1.0731 -3.8399 1.1299
H 0.2908 -2.7405 2.2797
H -1.3518 -1.2819 1.4835
H -1.8846 -1.4760 -0.1929
H 0.9987 -1.3948 -1.4150
H 1.1440 0.3356 -1.6089
H -0.0403 -0.7401 -3.4357
H -1.2997 -1.3233 -2.3678
H -3.0096 -0.1348 -1.4653
H -3.5066 1.5098 -1.7756
H -2.8675 0.8861 0.6196
H -2.3305 2.4174 -0.0144
H -0.8302 1.0802 1.4759
H -0.2594 3.1694 0.3007
H 0.4651 2.2502 -0.9953

Frequencies (harmonic, cm-1): 79, 125, 143, 176, 179, 199, 222, 269, 310, 322, 333, 352, 365, 393, 421, 432, 475, 488, 523, 548, 589, 635, 684, 702, 716, 802, 819, 842, 854, 880, 891, 910, 917, 937, 969, 986, 996, 1013, 1032, 1045, 1055, 1092, 1107, 1122, 1129, 1137, 1148, 1167, 1191, 1211, 1220, 1230, 1236, 1244, 1264, 1274, 1286, 1298, 1321, 1331, 1343, 1350, 1358, 1360, 1370, 1378, 1385, 1387, 1392, 1401, 1408, 1419, 1429, 1465, 1474, 1476, 1491, 1492, 1495, 1502, 1507, 1511, 1517, 2958, 2962, 2973, 2977, 3013, 3017, 3030, 3035, 3039, 3041, 3047, 3058, 3060, 3066, 3075, 3084, 3094, 3095, 3097, 3106, 3111, 3114
Zero-point energy: 211.0 kcal/mol
Entropy at 298.15 K (vibrations below 60 cm^-1 counted as 60): 463.5 J/(mol K)
Rotational constants (GHz): 0.783, 0.488, 0.388

C1C[C@@H]2CCOC[C@]23CCSCC[C@H]3C1, C13H22OS

37
C13H22OS
C 0.8247 -1.2583 -2.4021
C 1.5058 0.0354 -1.9072
C 0.4908 0.8823 -1.1588
C 0.8696 2.3383 -0.9274
C -0.3102 3.0491 -0.2794
O -0.7743 2.3798 0.8814
C -1.1646 1.0418 0.6146
C 0.0310 0.1995 0.1571
C 1.1422 0.2512 1.2230
C 0.7746 -0.2204 2.6272
S 0.2888 -1.9515 2.8401
C -1.3824 -1.8850 2.1604
C -1.4862 -1.8933 0.6284
C -0.3103 -1.2945 -0.1446
C -0.4738 -1.5543 -1.6420
H 0.6085 -1.1804 -3.4684
H 1.5044 -2.1036 -2.2836
H 2.3518 -0.1960 -1.2577
H 1.9107 0.5979 -2.7502
H -0.4011 0.9242 -1.7967
H 1.7631 2.4330 -0.3099
H 1.0884 2.8178 -1.8849
H -0.0520 4.0570 0.0388
H -1.1314 3.1160 -1.0057
H -1.9428 1.0288 -0.1616
H -1.6075 0.6839 1.5391
H 1.9908 -0.3390 0.8712
H 1.4888 1.2777 1.3407
H -0.0102 0.4030 3.0581
H 1.6495 -0.1097 3.2686
H -1.8932 -2.7563 2.5695
H -1.8659 -1.0115 2.5966
H -1.5736 -2.9312 0.3002
H -2.4208 -1.4031 0.3393
H 0.5690 -1.8691 0.1616
H -0.7514 -2.5986 -1.7952
H -1.3008 -0.9611 -2.0405

Frequencies (harmonic, cm-1): 80, 98, 142, 187, 193, 206, 219, 258, 281, 310, 318, 347, 365, 405, 430, 450, 485, 513, 529, 550, 578, 610, 671, 704, 726, 756, 787, 850, 857, 883, 907, 908, 918, 962, 974, 995, 1002, 1023, 1034, 1049, 1070, 1088, 1091, 1117, 1124, 1146, 1154, 1162, 1178, 1202, 1208, 1219, 1229, 1248, 1256, 1278, 1284, 1294, 1311, 1313, 1333, 1342, 1347, 1359, 1367, 1375, 1380, 1386, 1392, 1397, 1414, 1416, 1426, 1464, 1477, 1480, 1491, 1495, 1498, 1505, 1510, 1514, 1518, 2969, 2974, 2984, 3016, 3021, 3032, 3035, 3037, 3043, 3045, 3048, 3056, 3062, 3067, 3075, 3085, 3094, 3096, 3103, 3105, 3108, 3138
Zero-point energy: 211.0 kcal/mol
Entropy at 298.15 K (vibrations below 60 cm^-1 counted as 60): 465.4 J/(mol K)
Rotational constants (GHz): 0.757, 0.492, 0.385

C[C@@]1(C(=O)N[C@@H]2SCCN2CO)CCO1, C9H16N2O3S

31
C9H16N2O3S
C 0.3773 -3.5535 0.2516
C 0.8556 -2.1668 0.6028
C -0.2113 -1.1411 0.2540
O -1.3044 -1.1616 0.8117
N 0.1495 -0.2451 -0.6828
C -0.7617 0.7550 -1.1605
S -0.4591 1.1322 -2.9201
C -0.6422 2.9211 -2.6430
C -1.2945 3.0241 -1.2739
N -0.6176 2.0215 -0.4652
C -1.0523 1.9562 0.9182
O -2.3701 1.4994 1.1085
C 1.4510 -1.9454 2.0053
C 2.7066 -1.4888 1.2564
O 2.1244 -1.8480 -0.0223
H 0.2239 -3.6344 -0.8241
H 1.1226 -4.2860 0.5554
H -0.5645 -3.7557 0.7582
H 1.0984 -0.2803 -1.0245
H -1.7681 0.3438 -1.0539
H -1.2607 3.3407 -3.4316
H 0.3367 3.3931 -2.6466
H -1.1437 4.0074 -0.8299
H -2.3718 2.8337 -1.3509
H -0.3481 1.3211 1.4580
H -0.9967 2.9654 1.3204
H -2.3271 0.5329 1.0950
H 1.5703 -2.8677 2.5663
H 0.9474 -1.2032 2.6171
H 3.6187 -2.0504 1.4433
H 2.9117 -0.4196 1.3073

Frequencies (harmonic, cm-1): 33, 40, 63, 75, 120, 131, 154, 168, 213, 222, 249, 263, 294, 316, 343, 375, 434, 462, 513, 522, 586, 640, 655, 671, 713, 731, 777, 786, 838, 863, 888, 918, 932, 973, 982, 989, 1012, 1016, 1023, 1035, 1064, 1128, 1150, 1158, 1167, 1171, 1204, 1204, 1218, 1228, 1252, 1272, 1278, 1304, 1314, 1353, 1356, 1378, 1404, 1407, 1416, 1450, 1491, 1491, 1496, 1502, 1507, 1518, 1535, 1548, 1714, 2996, 3045, 3049, 3051, 3056, 3081, 3095, 3095, 3116, 3118, 3128, 3142, 3145, 3159, 3587, 3700
Zero-point energy: 163.3 kcal/mol
Entropy at 298.15 K (vibrations below 60 cm^-1 counted as 60): 515.3 J/(mol K)
Rotational constants (GHz): 0.918, 0.345, 0.303